# Calculated enthalpies of homolysis of COC1CC(=O)N(C#N)C1 (isolated molecules, 298.15 K, ±0.02 eV)

| bond | radicals formed | enthalpy of homolysis (eV) |
| --- | --- | --- |
| C-N | COC1C[N]C(=O)C1 + [C]#N | 5.042 |
| C-H | COC1[CH]C(=O)N(C#N)C1 + hydrogen atom, [H] | 4.206 |
| C-H | [CH2]OC1CC(=O)N(C#N)C1 + hydrogen atom, [H] | 4.180 |
| C-H | COC1[CH]N(C#N)C(=O)C1 + hydrogen atom, [H] | 4.144 |
| C-H | CO[C]1CC(=O)N(C#N)C1 + hydrogen atom, [H] | 4.135 |
| C-O | methyl radical, [CH3] + N#CN1CC([O])CC1=O | 3.722 |
| C-O | methoxy radical, C[O] + N#CN1C[CH]CC1=O | 3.680 |